Calculated reaction enthalpies from bond strengths (gas phase, 298.15 K, bond dissociation enthalpies in kcal/mol, machine-learned potential, ±0.6 kcal/mol)

CC(=O)Nc1ccncc1C1CC1 + [H][H] → C + O=CNc1ccncc1C1CC1: ΔH -6.3 kcal/mol
  broken: C-C in CC(=O)Nc1ccncc1C1CC1 88.4, H-H in [H][H] 104.1
  formed: C-H in C 104.7, C-H in O=CNc1ccncc1C1CC1 94.1

CC(=O)Nc1ccncc1CO + N → NCO + CC(=O)Nc1ccncc1: ΔH 8.6 kcal/mol
  broken: C-C in CC(=O)Nc1ccncc1CO 102.9, N-H in N 107.2
  formed: C-N in NCO 88.1, C-H in CC(=O)Nc1ccncc1 113.4